# Bond dissociation enthalpies, calculated (isolated molecules, 298.15 K, machine-learned potential, ±2 kJ/mol)

## CC(C)(C)N1CCC(C(N)=O)CC1

bond: radicals formed; bond dissociation enthalpy (kJ/mol)
- C-N: tert-butyl radical, C[C](C)C + NC(=O)C1CC[N]CC1; 317.8
- C-C: methyl radical, [CH3] + C[C](C)N1CCC(C(N)=O)CC1; 338.1
- C-C: CC(C)(C)N1CC[CH]CC1 + N[C]=O; 361.2
- C-H: CC(C)(C)N1[CH]CC(C(N)=O)CC1 + hydrogen atom, [H]; 380.7
- C-H: CC(C)(C)N1CC[C](C(N)=O)CC1 + hydrogen atom, [H]; 384.8
- C-N: CC(C)(C)N1CCC([C]=O)CC1 + amino radical, [NH2]; 410.1
- C-H: CC(C)(C)N1C[CH]C(C(N)=O)CC1 + hydrogen atom, [H]; 421.8
- C-H: [CH2]C(C)(C)N1CCC(C(N)=O)CC1 + hydrogen atom, [H]; 426.1
- N-H: CC(C)(C)N1CCC(C([NH])=O)CC1 + hydrogen atom, [H]; 466.6

## CC(C)(C)N1CCC(CN)CC1

- C-N: tert-butyl radical, C[C](C)C + NCC1CC[N]CC1; 316.5
- C-C: methyl radical, [CH3] + C[C](C)N1CCC(CN)CC1; 337.6
- C-C: CC(C)(C)N1CC[CH]CC1 + [CH2]N; 342.4
- C-N: [CH2]C1CCN(C(C)(C)C)CC1 + amino radical, [NH2]; 358.0
- C-H: CC(C)(C)N1[CH]CC(CN)CC1 + hydrogen atom, [H]; 381.2
- C-H: CC(C)(C)N1CCC([CH]N)CC1 + hydrogen atom, [H]; 385.8
- C-H: CC(C)(C)N1CC[C](CN)CC1 + hydrogen atom, [H]; 408.6
- N-H: CC(C)(C)N1CCC(C[NH])CC1 + hydrogen atom, [H]; 414.5
- C-H: CC(C)(C)N1C[CH]C(CN)CC1 + hydrogen atom, [H]; 420.3
- C-H: [CH2]C(C)(C)N1CCC(CN)CC1 + hydrogen atom, [H]; 423.2

## CC(C)(C)N1CCC(CO)CC1

- C-N: tert-butyl radical, C[C](C)C + OCC1CC[N]CC1; 316.6
- C-C: methyl radical, [CH3] + C[C](C)N1CCC(CO)CC1; 345.5
- C-C: CC(C)(C)N1CC[CH]CC1 + [CH2]O; 360.7
- C-H: CC(C)(C)N1[CH]CC(CO)CC1 + hydrogen atom, [H]; 382.5
- C-O: [CH2]C1CCN(C(C)(C)C)CC1 + hydroxyl radical, [OH]; 394.2
- C-H: CC(C)(C)N1CCC([CH]O)CC1 + hydrogen atom, [H]; 398.5
- C-H: CC(C)(C)N1CC[C](CO)CC1 + hydrogen atom, [H]; 408.6
- C-H: CC(C)(C)N1C[CH]C(CO)CC1 + hydrogen atom, [H]; 420.5
- C-H: [CH2]C(C)(C)N1CCC(CO)CC1 + hydrogen atom, [H]; 423.0
- O-H: CC(C)(C)N1CCC(C[O])CC1 + hydrogen atom, [H]; 437.2